# Electron affinities of radicals (computed, gas phase, 298.15 K, machine-learned potential, ±2 kJ/mol)

| radical | anion | electron affinity (kJ/mol) |
| --- | --- | --- |
| O=[N+]([O-])N1CC[N]CC1 | O=[N+]([O-])N1CC[N-]CC1 | 145.6 |